## Deprotonation enthalpies (computed, isolated molecules, 298.15 K, ±0.5 kcal/mol)

### N#CC1CCC(Nc2ccc(C=O)c([N+](=O)[O-])c2Cl)(C(=O)O)C1

| ion formed | atom | deprotonation enthalpy (kcal/mol) |
| --- | --- | --- |
| N#CC1CCC(Nc2ccc(C=O)c([N+](=O)[O-])c2Cl)(C(=O)[O-])C1 | O | 310.0 |
| N#CC1CCC([N-]c2ccc(C=O)c([N+](=O)[O-])c2Cl)(C(=O)O)C1 | N | 318.2 |
| N#C[C-]1CCC(Nc2ccc(C=O)c([N+](=O)[O-])c2Cl)(C(=O)O)C1 | C | 350.5 |

### N#CC1CCC(S)CS1

| ion formed | atom | deprotonation enthalpy (kcal/mol) |
| --- | --- | --- |
| N#CC1CCC([S-])CS1 | S | 340.1 |
| N#C[C-]1CCC(S)CS1 | C | 356.2 |

### N#CC1CCC2CCCC12

| ion formed | atom | deprotonation enthalpy (kcal/mol) |
| --- | --- | --- |
| N#C[C-]1CCC2CCCC12 | C | 373.8 |

### N#CC1CCCC(Cl)S1

| ion formed | atom | deprotonation enthalpy (kcal/mol) |
| --- | --- | --- |
| N#C[C-]1CCCC(Cl)S1 | C | 352.5 |